# Proton affinities, computed (isolated molecules, 298.15 K, ±0.7 kcal/mol)

## OC(c1nnc2c(n1)OCCCN2)c1ncno1

| ion formed | atom | proton affinity (kcal/mol) |
| --- | --- | --- |
| OC(c1nc2c(n[nH+]1)NCCCO2)c1ncno1 | N | 227.5 |
| OC(c1nnc2c([nH+]1)OCCCN2)c1ncno1 | N | 216.6 |
| OC(c1n[nH+]c2c(n1)OCCCN2)c1ncno1 | N | 216.3 |
| OC(c1nnc2c(n1)OCCCN2)c1[nH+]cno1 | N | 215.4 |
| OC(c1nnc2c(n1)OCCCN2)c1nc[nH+]o1 | N | 204.2 |
| OC(c1nnc2c(n1)OCCC[NH2+]2)c1ncno1 | N | 201.3 |
| OC(c1nnc2c(n1)[OH+]CCCN2)c1ncno1 | O | 179.6 |

## OC(c1nncs1)C1CCC(NCn2cccn2)S1

| ion formed | atom | proton affinity (kcal/mol) |
| --- | --- | --- |
| OC(c1[nH+]ncs1)C1CCC(NCn2cccn2)S1 | N | 233.5 |
| OC(c1nncs1)C1CCC(NCn2ccc[nH+]2)S1 | N | 229.7 |
| OC(c1nncs1)C1CCC([NH2+]Cn2cccn2)S1 | N | 227.3 |
| OC(c1n[nH+]cs1)C1CCC(NCn2cccn2)S1 | N | 218.1 |
| OC(c1nncs1)C1CCC(NCn2cccn2)[SH+]1 | S | 202.6 |